# Enthalpies of isomers, calculated (isolated molecules, 298.15 K, ±0.3 kcal/mol)

## C14H26N5OP

isomer	enthalpy above the lowest of these (kcal/mol)
CC[C@@]1(/C(OC)=C(/NC)[P@@](C)CN)NCCc2[nH]ncc21	1.7
CC[C@@]1(/C(OC)=C(\NC)[P@](C)CN)NCCc2[nH]ncc21	1.6
CC[C@@]1(/C(OC)=C(\NC)[P@@](C)CN)NCCc2[nH]ncc21	1.4
CC[C@@]1(/C(OC)=C(/NC)[P@](C)CN)NCCc2[nH]ncc21	0.0

## C12H23BrClN3O

isomer	enthalpy above the lowest of these (kcal/mol)
CC(C)[C@@H]1N[C@H](Br)C[C@@]2(NN)O[C@@H](Cl)CCC[C@@H]12	9.3
CC(C)[C@@H]1N[C@@H](Br)C[C@]2(NN)O[C@@H](Cl)CCC[C@@H]12	4.3
CC(C)[C@@H]1N[C@@H](Br)C[C@]2(NN)O[C@@H](Cl)CCC[C@H]12	2.7
CC(C)[C@@H]1N[C@@H](Br)C[C@]2(NN)O[C@H](Cl)CCC[C@@H]12	0.0